Vibrations (computed, isolated molecules, harmonic)

CC(=O)NN1CCO[C@@H](C=O)C1, C7H12N2O3:

Vibrational wavenumbers, cm⁻¹: 49, 60, 80, 89, 105, 156, 186, 230, 300, 317, 372, 396, 411, 433, 483, 489, 555, 603, 648, 722, 816, 893, 907, 923, 958, 1002, 1008, 1058, 1083, 1091, 1123, 1138, 1168, 1186, 1214, 1244, 1283, 1293, 1315, 1338, 1356, 1378, 1400, 1405, 1410, 1423, 1478, 1495, 1499, 1501, 1512, 1519, 1753, 1786, 2962, 2983, 3010, 3031, 3037, 3059, 3103, 3120, 3125, 3139, 3159, 3646
Zero-point energy: 520 kJ/mol
Entropy at 298.15 K (vibrations below 60 cm^-1 counted as 60): 461.0 J/(mol K)
Rotational constants (GHz): 1.591, 0.572, 0.473

CC(=O)C[C@@H]1COC1=O, C6H8O3:

Vibrational wavenumbers, cm⁻¹: 44, 73, 103, 116, 146, 226, 318, 391, 469, 522, 609, 683, 743, 828, 850, 890, 932, 958, 994, 1002, 1117, 1136, 1149, 1163, 1187, 1229, 1245, 1330, 1358, 1397, 1412, 1459, 1475, 1486, 1524, 1772, 1901, 3030, 3046, 3081, 3099, 3116, 3118, 3166, 3173
Zero-point energy: 353 kJ/mol
Entropy at 298.15 K (vibrations below 60 cm^-1 counted as 60): 399.1 J/(mol K)
Rotational constants (GHz): 3.756, 0.932, 0.801